**Conformers (computed, gas phase, atoms numbered as in the SMILES, hydrogens last, from a machine-learned potential, ±0.004 eV)**

C1CO[C@@H]2C[C@@H]3O[C@@H]3C[C@@H]2C1:

| conformer | shape | ΔE (eV) |
| --- | --- | --- |
| 1 | differs in other angles | 0.000 |
| 2 | differs in other angles | 0.199 |
| 3 | differs in other angles | 0.256 |
| 4 | differs in other angles | 0.262 |

C=C[C@@H](O/C=C\CC)c1ccc(F)cc1:

| conformer | shape | ΔE (eV) |
| --- | --- | --- |
| 1 | C1-C2-C3-O4 -132°; C2-C3-O4-C5 -168°; C3-O4-C5-C6 -160°; C5-C6-C7-C8 -117°; C2-C3-C9-C10 94° | 0.000 |
| 2 | C1-C2-C3-O4 123°; C2-C3-O4-C5 -171°; C3-O4-C5-C6 -158°; C5-C6-C7-C8 121°; C2-C3-C9-C10 92° | 0.009 |
| 3 | C1-C2-C3-O4 122°; C2-C3-O4-C5 -72°; C3-O4-C5-C6 165°; C5-C6-C7-C8 103°; C2-C3-C9-C10 -125° | 0.015 |
| 4 | C1-C2-C3-O4 123°; C2-C3-O4-C5 -172°; C3-O4-C5-C6 178°; C5-C6-C7-C8 123°; C2-C3-C9-C10 94° | 0.020 |

CCNC[Si@@](C)(c1occ(CCO)c1N)[C@H](C=O)C(C)(F)F:

| conformer | shape | ΔE (eV) |
| --- | --- | --- |
| 1 | C1-C2-N3-C4 -177°; C2-N3-C4-Si5 -162°; N3-C4-Si5-C6 176°; C4-Si5-C7-O8 20°; C9-C10-C11-C12 109° | 0.000 |
| 2 | C1-C2-N3-C4 -60°; C2-N3-C4-Si5 -163°; N3-C4-Si5-C6 69°; C4-Si5-C7-O8 60°; C9-C10-C11-C12 110°; hydrogen bond N3-H···O18 2.24 Å | 0.054 |
| 3 | C1-C2-N3-C4 -176°; C2-N3-C4-Si5 -179°; N3-C4-Si5-C6 -55°; C4-Si5-C7-O8 142°; C9-C10-C11-C12 18°; hydrogen bond N15-H···N3 2.07 Å | 0.060 |
| 4 | C1-C2-N3-C4 -65°; C2-N3-C4-Si5 176°; N3-C4-Si5-C6 169°; C4-Si5-C7-O8 -108°; C9-C10-C11-C12 -100°; hydrogen bond N15-H···O18 2.06 Å | 0.085 |
| 5 | C1-C2-N3-C4 -65°; C2-N3-C4-Si5 -179°; N3-C4-Si5-C6 39°; C4-Si5-C7-O8 61°; C9-C10-C11-C12 -104°; hydrogen bond N15-H···O13 2.09 Å | 0.087 |

C=CCCCCBr:

| conformer | shape | ΔE (eV) |
| --- | --- | --- |
| 1 | C1-C2-C3-C4 123°; C2-C3-C4-C5 -59°; C3-C4-C5-C6 -56°; C4-C5-C6-Br7 -60° | 0.000 |
| 2 | C1-C2-C3-C4 -120°; C2-C3-C4-C5 66°; C3-C4-C5-C6 178°; C4-C5-C6-Br7 66° | 0.014 |
| 3 | C1-C2-C3-C4 -118°; C2-C3-C4-C5 179°; C3-C4-C5-C6 -180°; C4-C5-C6-Br7 -67° | 0.017 |
| 4 | C1-C2-C3-C4 118°; C2-C3-C4-C5 179°; C3-C4-C5-C6 180°; C4-C5-C6-Br7 -180° | 0.022 |
| 5 | C1-C2-C3-C4 118°; C2-C3-C4-C5 177°; C3-C4-C5-C6 -180°; C4-C5-C6-Br7 -67° | 0.022 |

18
C=CCCCCBr conformer 1, 0.000 eV
C 2.223 0.619 -0.923
C 0.953 0.723 -1.312
C -0.057 -0.379 -1.238
C -1.295 0.009 -0.425
C -0.992 0.398 1.017
C -0.254 -0.652 1.818
Br -1.250 -2.328 1.932
H 2.910 1.449 -1.006
H 2.612 -0.310 -0.526
H 0.601 1.671 -1.707
H -0.380 -0.640 -2.248
H 0.407 -1.275 -0.821
H -1.792 0.851 -0.911
H -2.000 -0.823 -0.435
H -1.921 0.653 1.528
H -0.361 1.291 1.031
H -0.105 -0.343 2.847
H 0.702 -0.914 1.378

18
C=CCCCCBr conformer 2, 0.014 eV
C 0.232 2.710 0.622
C 0.832 1.766 -0.101
C 0.160 0.935 -1.149
C 0.208 -0.561 -0.831
C -0.600 -0.920 0.406
C -0.620 -2.400 0.715
Br 1.145 -3.064 1.220
H -0.816 2.941 0.481
H 0.770 3.278 1.367
H 1.884 1.559 0.072
H 0.655 1.102 -2.109
H -0.876 1.260 -1.262
H -0.174 -1.124 -1.686
H 1.246 -0.869 -0.689
H -1.640 -0.611 0.257
H -0.231 -0.370 1.273
H -0.916 -2.995 -0.145
H -1.259 -2.635 1.559

18
C=CCCCCBr conformer 3, 0.017 eV
C 3.202 0.102 -0.662
C 2.189 0.542 0.081
C 1.011 -0.289 0.484
C -0.302 0.268 -0.062
C -1.493 -0.593 0.324
C -2.816 -0.082 -0.202
Br -3.325 1.607 0.632
H 4.022 0.748 -0.939
H 3.235 -0.922 -1.012
H 2.186 1.575 0.414
H 1.155 -1.314 0.135
H 0.947 -0.329 1.575
H -0.450 1.284 0.308
H -0.238 0.335 -1.151
H -1.551 -0.692 1.410
H -1.355 -1.601 -0.080
H -3.635 -0.759 0.015
H -2.781 0.121 -1.269

18
C=CCCCCBr conformer 4, 0.022 eV
C -0.943 3.152 -0.138
C -0.284 2.153 -0.723
C 0.449 1.076 0.012
C -0.136 -0.310 -0.257
C 0.629 -1.408 0.472
C 0.027 -2.766 0.193
Br 0.989 -4.176 1.130
H -0.969 3.248 0.940
H -1.466 3.899 -0.717
H -0.280 2.087 -1.807
H 1.500 1.077 -0.290
H 0.423 1.284 1.084
H -1.184 -0.321 0.051
H -0.123 -0.506 -1.333
H 0.617 -1.221 1.547
H 1.675 -1.404 0.161
H 0.077 -3.028 -0.860
H -1.001 -2.836 0.535

C=CO[C@@H](/C=C/C)C(F)F:

| conformer | shape | ΔE (eV) |
| --- | --- | --- |
| 1 | C1-C2-O3-C4 -8°; C2-O3-C4-C5 84°; O3-C4-C5-C6 5°; O3-C4-C8-F9 66° | 0.000 |
| 2 | C1-C2-O3-C4 -8°; C2-O3-C4-C5 83°; O3-C4-C5-C6 2°; O3-C4-C8-F9 -69° | 0.034 |
| 3 | C1-C2-O3-C4 -171°; C2-O3-C4-C5 80°; O3-C4-C5-C6 5°; O3-C4-C8-F9 67° | 0.041 |
| 4 | C1-C2-O3-C4 1°; C2-O3-C4-C5 157°; O3-C4-C5-C6 -127°; O3-C4-C8-F9 -73° | 0.045 |
| 5 | C1-C2-O3-C4 173°; C2-O3-C4-C5 150°; O3-C4-C5-C6 -1°; O3-C4-C8-F9 64° | 0.053 |

C=CO[C@@H](/C=C\C)C(F)F:

| conformer | shape | ΔE (eV) |
| --- | --- | --- |
| 1 | C1-C2-O3-C4 -2°; C2-O3-C4-C5 78°; O3-C4-C5-C6 -149°; O3-C4-C8-F9 63° | 0.000 |
| 2 | C1-C2-O3-C4 1°; C2-O3-C4-C5 158°; O3-C4-C5-C6 -144°; O3-C4-C8-F9 169° | 0.044 |
| 3 | C1-C2-O3-C4 -3°; C2-O3-C4-C5 73°; O3-C4-C5-C6 29°; O3-C4-C8-F9 173° | 0.068 |
| 4 | C1-C2-O3-C4 172°; C2-O3-C4-C5 152°; O3-C4-C5-C6 -149°; O3-C4-C8-F9 61° | 0.072 |
| 5 | C1-C2-O3-C4 176°; C2-O3-C4-C5 71°; O3-C4-C5-C6 -128°; O3-C4-C8-F9 -178° | 0.074 |